Calculated geometry (isolated molecules, Å, at the energy minimum)

15
C5H6O4
H 1.699 -0.306 0.883
O 0.657 0.536 -1.268
C 1.318 -1.279 1.183
C -0.004 -1.539 0.524
C -1.113 -0.550 0.768
H 2.020 -2.061 0.909
C -1.298 0.608 0.131
H -1.849 -0.866 1.499
H -2.157 1.231 0.330
O 0.140 2.715 -2.408
H 1.182 -1.268 2.266
O -0.252 -2.537 -0.112
O -0.776 2.252 -1.407
H 0.791 1.982 -2.402
C -0.358 1.079 -0.896
SMILES: CC(=O)/C=C\C(=O)OO

21
C8H12O
H 0.496 1.872 -0.198
H 1.971 1.976 -2.461
H -2.355 -2.425 2.865
C 0.189 0.773 -2.057
O -2.192 0.000 3.374
H -0.160 -0.225 -2.327
C 1.968 0.430 -0.914
H 2.117 0.359 -3.174
C -0.248 -0.033 0.382
C -1.743 -1.957 2.102
H -0.283 -1.086 0.118
C -1.647 -0.480 2.397
C 0.518 0.837 -0.543
C -0.879 0.391 1.483
H 2.777 0.882 -0.345
H 2.075 -0.655 -0.889
C 1.696 0.928 -2.348
H -0.502 1.513 -2.454
H -2.187 -2.125 1.121
H -0.752 -2.410 2.098
H -0.860 1.437 1.768
SMILES: CC(=O)/C=C/C1CCC1

19
C7H10O2
H -3.980 -1.887 0.491
H -2.851 -2.186 -0.852
C 3.121 1.599 -0.853
H -3.535 -0.585 -0.643
H -1.248 0.521 -0.377
O -2.012 -1.352 1.966
H -0.532 -0.993 -0.749
C -0.867 -0.387 0.097
H 3.896 0.895 -0.546
H 3.204 2.470 -0.203
C 1.420 0.517 0.679
H 0.114 -0.366 2.049
C -2.019 -1.094 0.783
C -3.178 -1.462 -0.105
H 2.164 0.684 1.448
C 1.763 0.968 -0.688
H 3.273 1.891 -1.886
C 0.266 -0.075 1.017
O 1.000 0.841 -1.629
SMILES: CC(=O)/C=C\CC(C)=O

18
C6H10O2
C 1.457 2.188 0.883
H -2.731 -2.020 -0.986
C 1.148 -0.252 0.106
H -0.448 -2.346 -0.055
C -2.049 -1.180 -0.876
H -1.580 -1.707 1.145
O -1.432 -1.011 -2.137
H 1.012 1.995 1.859
H 1.635 -1.116 -0.333
C 2.029 0.923 0.293
H 0.676 2.589 0.237
H -0.607 0.583 0.890
C -1.036 -1.473 0.227
H -0.741 -0.350 -2.045
C -0.143 -0.297 0.453
H 2.254 2.917 0.983
O 3.198 0.855 -0.034
H -2.642 -0.298 -0.610
SMILES: CC(=O)/C=C/CCO